Geometry and vibrations (calculated, gas phase, Å, at the energy minimum)

C=C/C=C/C(=C)P(C)C, C8H13P

22
C8H13P
H -0.844 -0.494 2.137
P 0.936 0.965 -0.894
C 1.318 -0.714 -1.547
H 2.322 1.337 1.742
C -0.703 -0.147 1.117
H 0.416 -1.322 -1.561
H -1.592 0.005 -0.790
H 3.023 1.749 -1.772
H 2.651 2.576 -0.263
H -3.843 -0.891 -1.332
H 1.088 0.589 2.889
C -2.933 -1.023 0.568
H 3.310 0.922 -0.230
H -4.836 -1.734 -0.020
C -1.694 -0.353 0.229
C 2.646 1.607 -0.760
C 1.377 0.832 1.874
H -3.038 -1.370 1.590
H 1.680 -0.617 -2.570
C -3.926 -1.229 -0.307
C 0.568 0.523 0.844
H 2.074 -1.214 -0.942

Vibrational wavenumbers, cm⁻¹: 58, 91, 96, 147, 186, 193, 236, 240, 252, 273, 288, 355, 468, 518, 540, 640, 650, 696, 717, 732, 832, 883, 888, 913, 920, 924, 960, 969, 973, 998, 1032, 1183, 1264, 1287, 1314, 1317, 1328, 1331, 1428, 1460, 1466, 1473, 1478, 1486, 1613, 1645, 1681, 3028, 3032, 3117, 3119, 3127, 3129, 3136, 3138, 3143, 3148, 3157, 3238, 3244
Zero-point energy: 486 kJ/mol
Entropy at 298.15 K (vibrations below 60 cm^-1 counted as 60): 436.7 J/(mol K)
Rotational constants (GHz): 2.565, 0.710, 0.603

C=C/C=C\C(=C)P(C)C, C8H13P

22
C8H13P
C 1.468 0.914 -0.607
C -1.643 1.332 -0.462
H -2.634 1.578 -0.827
H -1.366 -2.050 0.132
C 2.374 -1.994 -0.352
H -1.323 0.100 -2.116
H 2.470 -1.515 0.623
H 2.534 -3.066 -0.238
H 3.144 -1.612 -1.021
H -3.010 3.092 1.060
H -0.342 1.591 1.264
C -0.327 -2.314 0.321
C 0.480 0.054 -0.898
C -2.069 2.763 1.482
P 0.714 -1.747 -1.086
H 2.472 0.583 -0.384
H 1.288 1.982 -0.616
H -0.013 -1.861 1.262
H -0.260 -3.398 0.403
C -1.283 1.900 0.826
H -1.789 3.159 2.446
C -0.885 0.509 -1.211

Vibrational wavenumbers, cm⁻¹: 35, 54, 116, 158, 185, 194, 231, 236, 263, 270, 315, 371, 409, 507, 581, 658, 691, 721, 733, 794, 822, 829, 881, 907, 923, 924, 928, 967, 975, 987, 1037, 1154, 1184, 1262, 1313, 1316, 1327, 1398, 1439, 1466, 1469, 1476, 1478, 1484, 1627, 1638, 1684, 3027, 3029, 3117, 3118, 3128, 3131, 3140, 3140, 3147, 3160, 3180, 3232, 3243
Zero-point energy: 486 kJ/mol
Entropy at 298.15 K (vibrations below 60 cm^-1 counted as 60): 436.8 J/(mol K)
Rotational constants (GHz): 2.604, 0.711, 0.671

C=C/C=C/C(=C)S(C)(=O)=O, C7H10O2S

20
C7H10O2S
O -1.495 1.642 2.563
C 1.080 -1.775 -1.694
H -2.847 1.757 0.065
H 0.819 1.982 2.832
H -0.607 -2.874 -2.327
H 0.968 -3.220 -3.233
H -0.636 -1.220 -0.486
H 2.138 -1.589 -1.843
C 1.068 -0.139 0.130
S -1.247 0.800 1.432
C 1.270 1.384 2.055
C -1.765 1.674 -0.014
H -1.488 1.105 -0.897
H 2.132 0.004 -0.030
O -1.813 -0.516 1.383
H 2.349 1.348 1.979
C 0.514 0.675 1.206
C 0.447 -2.671 -2.462
H -1.302 2.656 -0.013
C 0.416 -1.024 -0.647

Vibrational wavenumbers, cm⁻¹: 61, 90, 105, 146, 192, 196, 236, 249, 293, 333, 361, 416, 456, 526, 559, 576, 650, 667, 724, 795, 884, 932, 956, 964, 976, 977, 982, 991, 1037, 1169, 1187, 1269, 1302, 1320, 1339, 1351, 1374, 1421, 1457, 1460, 1466, 1619, 1660, 1682, 3063, 3140, 3150, 3154, 3158, 3169, 3180, 3184, 3249, 3261
Zero-point energy: 413 kJ/mol
Entropy at 298.15 K (vibrations below 60 cm^-1 counted as 60): 431.4 J/(mol K)
Rotational constants (GHz): 2.162, 0.690, 0.593

C=C/C=C\C(=C)c1ccc([N+](=O)[O-])cc1, C12H11NO2

26
C12H11NO2
H -0.081 -1.135 1.314
H 5.387 1.055 0.712
H 0.356 2.155 -1.666
C -0.733 0.076 -0.335
H -3.961 1.052 -0.835
H -1.709 1.219 -1.870
C 1.007 1.297 -1.577
H 3.007 1.160 0.188
H 5.418 -0.736 0.260
H 1.073 -1.935 -0.968
C 4.855 0.182 0.368
C 1.517 -0.969 -0.755
C 2.802 -0.940 -0.358
C -2.184 -0.760 1.419
C 3.548 0.228 0.079
H 3.339 -1.881 -0.325
H -2.347 -1.313 2.330
N -4.585 -0.238 1.397
O -4.695 -0.892 2.424
C -0.927 -0.656 0.841
H 1.982 1.355 -2.040
C -3.250 -0.130 0.798
C 0.625 0.193 -0.916
C -1.837 0.686 -0.939
O -5.507 0.334 0.833
C -3.100 0.592 -0.377

Vibrational wavenumbers, cm⁻¹: 29, 39, 62, 74, 115, 138, 201, 211, 238, 291, 320, 341, 391, 420, 457, 500, 534, 542, 587, 638, 678, 704, 723, 740, 780, 806, 827, 854, 868, 883, 906, 932, 935, 973, 990, 990, 1001, 1033, 1037, 1115, 1125, 1136, 1155, 1200, 1262, 1298, 1318, 1327, 1343, 1386, 1403, 1430, 1448, 1481, 1534, 1582, 1632, 1644, 1647, 1662, 1688, 3144, 3148, 3153, 3163, 3180, 3194, 3200, 3234, 3235, 3244, 3247
Zero-point energy: 531 kJ/mol
Entropy at 298.15 K (vibrations below 60 cm^-1 counted as 60): 488.1 J/(mol K)
Rotational constants (GHz): 1.851, 0.238, 0.220